**Conformers (calculated, gas phase, atoms numbered as in the SMILES, hydrogens last, from a machine-learned potential, ±0.4 kJ/mol)**

**CCO/N=C\c1nnc(CN)[nH]1**

conformer: shape, ΔE (kJ/mol)
1: C1-C2-O3-N4 -178°; C2-O3-N4-C5 180°; N4-C5-C6-N7 -180°; N8-C9-C10-N11 -150°; C9-C10-N11-H21 75°; hydrogen bond N12-H···O3 2.14 Å, 0.0
2: C1-C2-O3-N4 -73°; C2-O3-N4-C5 178°; N4-C5-C6-N7 -179°; N8-C9-C10-N11 151°; C9-C10-N11-H21 168°; hydrogen bond N12-H···O3 2.14 Å, 0.3
3: C1-C2-O3-N4 180°; C2-O3-N4-C5 179°; N4-C5-C6-N7 -178°; N8-C9-C10-N11 9°; C9-C10-N11-H21 -52°; hydrogen bond N12-H···O3 2.10 Å, 6.4
4: C1-C2-O3-N4 -74°; C2-O3-N4-C5 177°; N4-C5-C6-N7 -180°; N8-C9-C10-N11 -11°; C9-C10-N11-H21 52°; hydrogen bond N12-H···O3 2.10 Å, 6.6

**CCO/N=C/n1nnnc1Cl**

1: C1-C2-O3-N4 72°; C2-O3-N4-C5 -176°; N4-C5-N6-N7 -179°, 0.0
2: C1-C2-O3-N4 -180°; C2-O3-N4-C5 180°; N4-C5-N6-N7 180°, 0.3
3: C1-C2-O3-N4 74°; C2-O3-N4-C5 -177°; N4-C5-N6-N7 2°, 5.5
4: C1-C2-O3-N4 180°; C2-O3-N4-C5 -180°; N4-C5-N6-N7 0°, 6.0

**CCO/N=C\n1nnnc1Cl**

1: C1-C2-O3-N4 179°; C2-O3-N4-C5 -180°; N4-C5-N6-N7 -125°, 0.0
2: C1-C2-O3-N4 -74°; C2-O3-N4-C5 177°; N4-C5-N6-N7 125°, 0.1
3: C1-C2-O3-N4 -180°; C2-O3-N4-C5 180°; N4-C5-N6-N7 0°, 6.6
4: C1-C2-O3-N4 72°; C2-O3-N4-C5 -178°; N4-C5-N6-N7 -10°, 7.0

**CCON[C@]1(C)CCC[C@H]([C@H](O)OC(F)(F)F)[C@@H]1B(O)O**

1: C1-C2-O3-N4 179°; C2-O3-N4-C5 128°; O3-N4-C5-C6 53°; C9-C10-C11-O12 -179°; C10-C11-O12-H39 164°; N4 on C5 axial; C6 on C5 equatorial; C11 on C10 axial; B19 on C18 equatorial; hydrogen bond N4-H···O21 2.17 Å, 0.0
2: C1-C2-O3-N4 72°; C2-O3-N4-C5 150°; O3-N4-C5-C6 177°; C9-C10-C11-O12 -67°; C10-C11-O12-H39 175°; N4 on C5 equatorial; C6 on C5 axial; C11 on C10 equatorial; B19 on C18 axial, 3.0
3: C1-C2-O3-N4 179°; C2-O3-N4-C5 155°; O3-N4-C5-C6 176°; C9-C10-C11-O12 179°; C10-C11-O12-H39 171°; N4 on C5 equatorial; C6 on C5 axial; C11 on C10 equatorial; B19 on C18 axial, 10.7
4: C1-C2-O3-N4 -178°; C2-O3-N4-C5 129°; O3-N4-C5-C6 -69°; C9-C10-C11-O12 -64°; C10-C11-O12-H39 180°; N4 on C5 equatorial; C6 on C5 axial; C11 on C10 equatorial; B19 on C18 axial, 13.6
5: C1-C2-O3-N4 179°; C2-O3-N4-C5 155°; O3-N4-C5-C6 175°; C9-C10-C11-O12 -176°; C10-C11-O12-H39 -48°; N4 on C5 equatorial; C6 on C5 axial; C11 on C10 equatorial; B19 on C18 axial, 14.0

**CCON[C@]1(C)CCC[C@@H]([C@H](O)OC(F)(F)F)[C@H]1B(O)O**

1: C1-C2-O3-N4 178°; C2-O3-N4-C5 -131°; O3-N4-C5-C6 70°; C9-C10-C11-O12 -65°; C10-C11-O12-H39 171°; N4 on C5 axial; C6 on C5 equatorial; C11 on C10 equatorial; B19 on C18 axial, 0.0
2: C1-C2-O3-N4 -71°; C2-O3-N4-C5 144°; O3-N4-C5-C6 -72°; C9-C10-C11-O12 -174°; C10-C11-O12-H39 173°; N4 on C5 axial; C6 on C5 equatorial; C11 on C10 equatorial; B19 on C18 axial, 17.3
3: C1-C2-O3-N4 -71°; C2-O3-N4-C5 -132°; O3-N4-C5-C6 -172°; C9-C10-C11-O12 176°; C10-C11-O12-H39 -62°; N4 on C5 axial; C6 on C5 equatorial; C11 on C10 equatorial; B19 on C18 axial; hydrogen bond O12-H···O20 2.19 Å, 19.7
4: C1-C2-O3-N4 176°; C2-O3-N4-C5 -136°; O3-N4-C5-C6 -49°; C9-C10-C11-O12 68°; C10-C11-O12-H39 -44°, 30.9
5: C1-C2-O3-N4 -71°; C2-O3-N4-C5 144°; O3-N4-C5-C6 -68°; C9-C10-C11-O12 -56°; C10-C11-O12-H39 -51°, 39.5

**CCON[C@]1(C)CCC[C@@H]([C@H](O)OC(F)(F)F)[C@@H]1B(O)O**

1: C1-C2-O3-N4 179°; C2-O3-N4-C5 -125°; O3-N4-C5-C6 63°; C9-C10-C11-O12 68°; C10-C11-O12-H39 -179°; N4 on C5 axial; C6 on C5 equatorial; C11 on C10 equatorial; B19 on C18 equatorial, 0.0
2: C1-C2-O3-N4 -69°; C2-O3-N4-C5 156°; O3-N4-C5-C6 49°; C9-C10-C11-O12 -151°; C10-C11-O12-H39 -35°; N4 on C5 axial; C6 on C5 equatorial; C11 on C10 equatorial; B19 on C18 equatorial; hydrogen bond O12-H···O20 1.95 Å, 14.3
3: C1-C2-O3-N4 -70°; C2-O3-N4-C5 -148°; O3-N4-C5-C6 -58°; C9-C10-C11-O12 59°; C10-C11-O12-H39 172°; N4 on C5 axial; C6 on C5 equatorial; C11 on C10 equatorial; B19 on C18 equatorial, 20.6
4: C1-C2-O3-N4 -177°; C2-O3-N4-C5 -145°; O3-N4-C5-C6 -56°; C9-C10-C11-O12 58°; C10-C11-O12-H39 174°, 25.6
5: C1-C2-O3-N4 -71°; C2-O3-N4-C5 -145°; O3-N4-C5-C6 -59°; C9-C10-C11-O12 55°; C10-C11-O12-H39 173°, 39.2